**Conformers, calculated (isolated molecules, atoms numbered as in the SMILES, hydrogens last, machine-learned potential, ±0.1 kcal/mol)**

NCS[C@]1(S)NCS[C@@H](B(O)O)[C@@H]1Cc1nnsn1

conformer	shape	ΔE (kcal/mol)
1	H20-N1-C2-S3 -175°; N1-C2-S3-C4 67°; C2-S3-C4-S5 51°; S3-C4-S5-H24 43°; S8-C9-B10-O11 -148°; S3 on C4 axial; S5 on C4 equatorial; B10 on C9 equatorial; C14 on C13 equatorial; hydrogen bond N6-H···N1 2.30 Å; hydrogen bond O11-H···N16 2.04 Å	0.00
2	H20-N1-C2-S3 59°; N1-C2-S3-C4 -172°; C2-S3-C4-S5 73°; S3-C4-S5-H24 -170°; S8-C9-B10-O11 -70°; S3 on C4 axial; S5 on C4 equatorial; B10 on C9 equatorial; C14 on C13 equatorial	7.11
3	H20-N1-C2-S3 -66°; N1-C2-S3-C4 -84°; C2-S3-C4-S5 152°; S3-C4-S5-H24 74°; S8-C9-B10-O11 -146°; hydrogen bond O11-H···N19 2.03 Å	10.16

COOC(=O)CN(C)C

conformer	shape	ΔE (kcal/mol)
1	C1-O2-O3-C4 -91°; O2-O3-C4-O5 7°; O3-C4-C6-N7 -177°; C4-C6-N7-C8 -66°	0.00
2	C1-O2-O3-C4 -90°; O2-O3-C4-O5 6°; O3-C4-C6-N7 -113°; C4-C6-N7-C8 60°	0.30
3	C1-O2-O3-C4 91°; O2-O3-C4-O5 -6°; O3-C4-C6-N7 -102°; C4-C6-N7-C8 62°	0.33
4	C1-O2-O3-C4 -91°; O2-O3-C4-O5 9°; O3-C4-C6-N7 -164°; C4-C6-N7-C8 165°	0.64
5	C1-O2-O3-C4 92°; O2-O3-C4-O5 -6°; O3-C4-C6-N7 178°; C4-C6-N7-C8 -70°	0.86

CC(C)/C=N\N

conformer	shape	ΔE (kcal/mol)
1	C1-C2-C4-N5 152°; C4-N5-N6-H15 38°	0.00
2	C1-C2-C4-N5 -59°; C4-N5-N6-H15 -158°	3.06

16
CC(C)/C=N\N conformer 1, 0.00 kcal/mol
C 0.657 0.636 1.675
C 0.166 0.307 0.270
C 1.338 -0.108 -0.625
C -0.872 -0.779 0.326
N -1.835 -0.972 -0.493
N -1.975 -0.060 -1.530
H -0.162 0.965 2.312
H 1.407 1.425 1.646
H 1.112 -0.243 2.135
H -0.303 1.199 -0.152
H 2.068 0.697 -0.697
H 1.013 -0.365 -1.634
H 1.838 -0.983 -0.210
H -0.822 -1.492 1.143
H -1.097 0.261 -1.918
H -2.534 -0.490 -2.249

16
CC(C)/C=N\N conformer 2, 3.06 kcal/mol
C 0.148 0.164 1.565
C 0.230 0.789 0.171
C 1.419 0.249 -0.630
C -1.078 0.711 -0.587
N -1.770 -0.308 -0.931
N -1.336 -1.570 -0.557
H -0.655 0.615 2.144
H 1.085 0.325 2.098
H -0.041 -0.907 1.521
H 0.414 1.857 0.310
H 2.349 0.479 -0.110
H 1.462 0.698 -1.621
H 1.386 -0.833 -0.757
H -1.526 1.652 -0.889
H -1.757 -2.241 -1.179
H -0.332 -1.680 -0.550